**Conformers (computed, gas phase, atoms numbered as in the SMILES, hydrogens last, ±0.004 eV)**

**CS(=O)(=O)[C@H](N)c1ccc2ncncc2c1**

| conformer | shape | energy above the lowest (eV) |
| --- | --- | --- |
| 1 | C1-S2-C5-N6 66°; S2-C5-N6-H21 56°; S2-C5-C7-C8 -76° | 0.000 |
| 2 | C1-S2-C5-N6 178°; S2-C5-N6-H21 56°; S2-C5-C7-C8 -113° | 0.047 |
| 3 | C1-S2-C5-N6 77°; S2-C5-N6-H21 52°; S2-C5-C7-C8 -60° | 0.060 |
| 4 | C1-S2-C5-N6 -61°; S2-C5-N6-H21 176°; S2-C5-C7-C8 72° | 0.082 |
| 5 | C1-S2-C5-N6 -62°; S2-C5-N6-H21 74°; S2-C5-C7-C8 101° | 0.133 |

**C/C(=C\S(C)(=O)=O)CO**

| conformer | shape | energy above the lowest (eV) |
| --- | --- | --- |
| 1 | C2-C3-S4-C5 -88°; C1-C2-C8-O9 176°; C2-C8-O9-H19 176° | 0.000 |
| 2 | C2-C3-S4-C5 -80°; C1-C2-C8-O9 177°; C2-C8-O9-H19 -73° | 0.005 |
| 3 | C2-C3-S4-C5 174°; C1-C2-C8-O9 174°; C2-C8-O9-H19 -74° | 0.027 |
| 4 | C2-C3-S4-C5 -180°; C1-C2-C8-O9 180°; C2-C8-O9-H19 179° | 0.030 |
| 5 | C2-C3-S4-C5 -77°; C1-C2-C8-O9 55°; C2-C8-O9-H19 -172° | 0.034 |

**CC(=O)Oc1ccc(N(C)C)nc1**

| conformer | shape | energy above the lowest (eV) |
| --- | --- | --- |
| 1 | C1-C2-O4-C5 179°; C2-O4-C5-C6 -70°; C7-C8-N9-C10 163° | 0.000 |
| 2 | C1-C2-O4-C5 -179°; C2-O4-C5-C6 67°; C7-C8-N9-C10 165° | 0.001 |
| 3 | C1-C2-O4-C5 179°; C2-O4-C5-C6 -113°; C7-C8-N9-C10 15° | 0.013 |
| 4 | C1-C2-O4-C5 -1°; C2-O4-C5-C6 -96°; C7-C8-N9-C10 -15° | 0.168 |
| 5 | C1-C2-O4-C5 -1°; C2-O4-C5-C6 92°; C7-C8-N9-C10 15° | 0.168 |

**NC(=O)c1cccc(N[C@]23NCC[C@@H]2CCCN3C(F)(F)F)c1**

| conformer | shape | energy above the lowest (eV) |
| --- | --- | --- |
| 1 | H24-N1-C2-O3 -161°; N1-C2-C4-C5 18°; C7-C8-N9-C10 4°; C8-N9-C10-N11 -70°; C17-N18-C19-F20 -39°; N9 on C10 axial; N11 on C10 equatorial; C13 on C14 equatorial; C19 on N18 axial | 0.000 |
| 2 | H24-N1-C2-O3 160°; N1-C2-C4-C5 -21°; C7-C8-N9-C10 147°; C8-N9-C10-N11 -45°; C17-N18-C19-F20 80°; N9 on C10 axial; N11 on C10 equatorial; C13 on C14 equatorial; C19 on N18 axial | 0.003 |
| 3 | H24-N1-C2-O3 -9°; N1-C2-C4-C5 15°; C7-C8-N9-C10 39°; C8-N9-C10-N11 -64°; C17-N18-C19-F20 62°; N9 on C10 axial; N11 on C10 equatorial; C13 on C14 equatorial; C19 on N18 equatorial | 0.037 |
| 4 | H24-N1-C2-O3 -167°; N1-C2-C4-C5 -171°; C7-C8-N9-C10 -158°; C8-N9-C10-N11 -56°; C17-N18-C19-F20 -58°; N9 on C10 axial; N11 on C10 equatorial; C13 on C14 equatorial; C19 on N18 equatorial | 0.056 |
| 5 | H24-N1-C2-O3 -158°; N1-C2-C4-C5 25°; C7-C8-N9-C10 176°; C8-N9-C10-N11 -36°; C17-N18-C19-F20 177°; N9 on C10 axial; N11 on C10 equatorial; C13 on C14 equatorial; C19 on N18 equatorial | 0.100 |

**c1ccc(COc2ccc3ccccc3c2)cc1**

| conformer | shape | energy above the lowest (eV) |
| --- | --- | --- |
| 1 | C3-C4-C5-O6 26°; C4-C5-O6-C7 74°; C5-O6-C7-C8 176° | 0.000 |
| 2 | C3-C4-C5-O6 -30°; C4-C5-O6-C7 -73°; C5-O6-C7-C8 -177° | 0.000 |
| 3 | C3-C4-C5-O6 -89°; C4-C5-O6-C7 180°; C5-O6-C7-C8 180° | 0.024 |
| 4 | C3-C4-C5-O6 -61°; C4-C5-O6-C7 178°; C5-O6-C7-C8 -179° | 0.024 |

**CC(=O)NC[C@H](C(=O)NCCN)C(F)(F)F**

| conformer | shape | energy above the lowest (eV) |
| --- | --- | --- |
| 1 | C1-C2-N4-C5 174°; C2-N4-C5-C6 -76°; N4-C5-C6-C7 -59°; C5-C6-C7-O8 -15°; C6-C7-N9-C10 175° | 0.000 |
| 2 | C1-C2-N4-C5 -179°; C2-N4-C5-C6 70°; N4-C5-C6-C7 -138°; C5-C6-C7-O8 -109°; C6-C7-N9-C10 -166°; hydrogen bond N9-H···O3 2.03 Å | 0.065 |
| 3 | C1-C2-N4-C5 176°; C2-N4-C5-C6 -76°; N4-C5-C6-C7 -59°; C5-C6-C7-O8 -15°; C6-C7-N9-C10 171° | 0.082 |
| 4 | C1-C2-N4-C5 173°; C2-N4-C5-C6 -74°; N4-C5-C6-C7 -60°; C5-C6-C7-O8 -10°; C6-C7-N9-C10 176° | 0.093 |
| 5 | C1-C2-N4-C5 173°; C2-N4-C5-C6 -74°; N4-C5-C6-C7 -60°; C5-C6-C7-O8 -11°; C6-C7-N9-C10 178° | 0.145 |